Calculated vibrations (isolated molecules, harmonic):

C=C[C@]1(C)CNCN[C@H]1C#N, C8H13N3:

Harmonic vibrations (cm^-1): 71, 103, 140, 167, 241, 272, 282, 303, 342, 359, 394, 418, 430, 500, 572, 601, 650, 696, 742, 796, 854, 890, 925, 947, 952, 964, 974, 1019, 1040, 1054, 1111, 1137, 1159, 1194, 1217, 1244, 1272, 1317, 1331, 1340, 1369, 1382, 1409, 1416, 1457, 1472, 1487, 1501, 1509, 1516, 1518, 1686, 2272, 2992, 3030, 3039, 3069, 3098, 3114, 3115, 3125, 3154, 3172, 3242, 3530, 3532
Zero-point energy: 5.655 eV
Entropy at 298.15 K (vibrations below 60 cm^-1 counted as 60): 416.1 J/(mol K)
Rotational constants (GHz): 1.514, 1.055, 0.824

C=C[C@]1(C)CNCN[C@@H]1C#N, C8H13N3:

Harmonic vibrations (cm^-1): 80, 98, 143, 170, 247, 259, 294, 312, 329, 363, 402, 412, 432, 512, 573, 596, 642, 678, 751, 795, 868, 890, 930, 945, 949, 952, 995, 1028, 1035, 1040, 1106, 1143, 1160, 1180, 1217, 1245, 1269, 1319, 1339, 1346, 1370, 1377, 1407, 1413, 1458, 1472, 1488, 1500, 1507, 1517, 1520, 1689, 2273, 2992, 3034, 3042, 3070, 3098, 3113, 3113, 3141, 3144, 3160, 3246, 3527, 3531
Zero-point energy: 5.656 eV
Entropy at 298.15 K (vibrations below 60 cm^-1 counted as 60): 415.0 J/(mol K)
Rotational constants (GHz): 1.471, 1.099, 0.813

CP(C)[C@H]1C[C@H]1/C=C/Cc1ccccc1, C14H19P:

Harmonic vibrations (cm^-1): 15, 20, 35, 47, 64, 124, 166, 178, 196, 201, 213, 227, 264, 305, 315, 334, 410, 418, 440, 490, 522, 600, 629, 663, 698, 710, 729, 759, 796, 824, 829, 850, 859, 876, 879, 908, 925, 930, 939, 966, 987, 990, 995, 1004, 1019, 1050, 1064, 1069, 1089, 1101, 1126, 1165, 1173, 1198, 1208, 1226, 1236, 1282, 1314, 1314, 1321, 1327, 1331, 1340, 1365, 1421, 1466, 1468, 1477, 1480, 1480, 1489, 1491, 1532, 1633, 1653, 1716, 3022, 3025, 3030, 3075, 3110, 3111, 3114, 3125, 3126, 3133, 3134, 3141, 3161, 3169, 3171, 3184, 3193, 3206, 3229
Zero-point energy: 7.898 eV
Entropy at 298.15 K (vibrations below 60 cm^-1 counted as 60): 538.4 J/(mol K)
Rotational constants (GHz): 1.578, 0.177, 0.167

CP(C)[C@H]1C[C@@H]1/C=C/Cc1ccccc1, C14H19P:

Harmonic vibrations (cm^-1): 15, 19, 37, 50, 72, 117, 162, 176, 194, 196, 208, 232, 268, 287, 318, 343, 393, 411, 440, 452, 525, 592, 629, 679, 708, 712, 728, 758, 793, 822, 844, 859, 862, 868, 890, 915, 926, 933, 961, 966, 980, 985, 988, 1004, 1019, 1050, 1066, 1088, 1095, 1100, 1116, 1165, 1173, 1198, 1216, 1225, 1232, 1260, 1294, 1314, 1323, 1328, 1331, 1342, 1366, 1422, 1466, 1468, 1477, 1480, 1480, 1489, 1490, 1532, 1633, 1653, 1719, 3023, 3025, 3029, 3074, 3111, 3111, 3112, 3118, 3126, 3127, 3137, 3140, 3154, 3169, 3171, 3185, 3194, 3206, 3228
Zero-point energy: 7.896 eV
Entropy at 298.15 K (vibrations below 60 cm^-1 counted as 60): 539.9 J/(mol K)
Rotational constants (GHz): 1.072, 0.199, 0.175

CP(C)[C@H]1C[C@@H]1/C=C\Cc1ccccc1, C14H19P:

Harmonic vibrations (cm^-1): 30, 41, 50, 56, 80, 113, 154, 170, 196, 202, 225, 251, 277, 320, 328, 343, 391, 408, 470, 481, 561, 625, 629, 681, 704, 711, 729, 746, 747, 823, 836, 854, 858, 862, 889, 909, 913, 948, 954, 965, 982, 986, 991, 1003, 1004, 1019, 1050, 1067, 1088, 1101, 1112, 1161, 1172, 1199, 1218, 1223, 1233, 1265, 1282, 1314, 1318, 1329, 1340, 1362, 1369, 1454, 1464, 1467, 1476, 1479, 1485, 1488, 1494, 1532, 1631, 1651, 1699, 3021, 3024, 3039, 3079, 3109, 3110, 3115, 3125, 3127, 3136, 3138, 3168, 3170, 3172, 3174, 3185, 3194, 3206, 3227
Zero-point energy: 7.907 eV
Entropy at 298.15 K (vibrations below 60 cm^-1 counted as 60): 533.1 J/(mol K)
Rotational constants (GHz): 0.705, 0.412, 0.300

C=C[C@H]1CC[C@H]1CC(C)=O, C9H14O:

Harmonic vibrations (cm^-1): 41, 65, 98, 122, 133, 182, 246, 264, 310, 364, 445, 471, 525, 594, 635, 691, 768, 819, 834, 888, 925, 932, 951, 960, 978, 1000, 1021, 1038, 1062, 1091, 1144, 1159, 1192, 1204, 1223, 1257, 1261, 1273, 1291, 1326, 1339, 1382, 1391, 1417, 1453, 1458, 1474, 1486, 1488, 1507, 1686, 1773, 3016, 3042, 3048, 3061, 3062, 3070, 3108, 3113, 3115, 3131, 3145, 3157, 3162, 3234
Zero-point energy: 5.709 eV
Entropy at 298.15 K (vibrations below 60 cm^-1 counted as 60): 428.2 J/(mol K)
Rotational constants (GHz): 1.848, 1.047, 0.833